**Geometry (calculated, gas phase, Å, at the energy minimum)**

45
C16H22N2O2S2Si
H 1.346 -0.458 3.944
H -2.783 5.289 -3.421
H -2.719 -1.080 -2.142
C 1.208 -3.970 4.104
C -2.297 -0.912 -1.153
H -2.629 3.346 -4.864
H 3.543 -1.715 4.460
H -2.539 -1.749 -0.506
C -1.685 3.245 -1.041
C -0.991 2.145 -5.590
N -2.864 5.388 -1.352
H 0.034 1.410 3.022
H 0.305 -4.378 3.647
S -0.506 -0.803 -1.379
C -1.851 3.571 -2.367
C 3.793 -2.409 3.656
C 0.028 -0.595 0.305
O -1.418 2.541 1.558
H -0.684 1.459 -1.307
C 0.765 -1.656 0.840
S -2.379 4.473 -0.074
C -2.528 4.805 -2.491
H -1.509 1.198 -5.455
H 4.384 -3.217 4.090
H 1.829 -4.675 0.978
H -2.698 0.013 -0.746
H 0.935 -2.513 0.199
C 1.269 -1.643 2.142
C -1.564 3.194 -4.673
H 1.758 -4.795 4.559
H -1.100 2.457 -6.627
H 0.066 1.995 -5.381
C 0.987 -0.517 2.923
O -1.386 2.736 -3.336
H 3.315 -5.068 1.835
C -0.952 1.790 0.712
H 0.899 -3.294 4.903
C 0.252 0.543 2.416
H 3.294 -3.736 0.682
H -1.052 4.152 -4.797
N -1.043 2.100 -0.607
C 2.712 -4.243 1.452
C -0.220 0.538 1.101
Si 2.256 -3.083 2.840
H 4.421 -1.877 2.940

Structure: CCOc1cnsc1NC(=O)c1ccc([Si](C)(C)C)cc1SC